## Conformers of CCc1cccc(/C=C/CF)c1, calculated (isolated molecules, atoms numbered as in the SMILES, hydrogens last, ±0.4 kJ/mol)

| conformer | shape | energy above the lowest (kJ/mol) |
| --- | --- | --- |
| 1 | C1-C2-C3-C4 -83°; C6-C7-C8-C9 176°; C8-C9-C10-F11 121° | 0.0 |
| 2 | C1-C2-C3-C4 89°; C6-C7-C8-C9 175°; C8-C9-C10-F11 122° | 0.1 |
| 3 | C1-C2-C3-C4 85°; C6-C7-C8-C9 166°; C8-C9-C10-F11 120° | 0.1 |
| 4 | C1-C2-C3-C4 92°; C6-C7-C8-C9 10°; C8-C9-C10-F11 -122° | 0.2 |
| 5 | C1-C2-C3-C4 -94°; C6-C7-C8-C9 15°; C8-C9-C10-F11 1° | 1.3 |